Enthalpies of homolysis (computed, isolated molecules, 298.15 K, some bonds left out, ±2 kJ/mol)

O=C1OC(O)CC1Cl:

| bond | radicals formed | enthalpy of homolysis (kJ/mol) |
| --- | --- | --- |
| O-H | [O]C1CC(Cl)C(=O)O1 + [H] | 448.8 |
| C-O | O=C1O[CH]CC1Cl + [OH] | 423.6 |
| C-H | O=C1OC(O)[CH]C1Cl + [H] | 421.0 |
| C-H | O=C1O[C](O)CC1Cl + [H] | 410.9 |
| C-H | O=C1OC(O)C[C]1Cl + [H] | 378.3 |
| C-Cl | O=C1[CH]CC(O)O1 + [Cl] | 314.7 |

CP(C)N=CC=CCl:

| bond | radicals formed | enthalpy of homolysis (kJ/mol) |
| --- | --- | --- |
| C-H | CP(C)N=CC=[C]Cl + [H] | 455.2 |
| C-H | CP(C)N=C[C]=CCl + [H] | 440.8 |
| C-C | [CH]=NP(C)C + [CH]=CCl | 429.0 |
| C-H | [CH2]P(C)N=CC=CCl + [H] | 410.1 |
| C-Cl | [CH]=CC=NP(C)C + [Cl] | 401.1 |
| C-H | CP(C)N=[C]C=CCl + [H] | 399.4 |
| C-P | [CH3] + C[P]N=CC=CCl | 293.3 |
| N-P | C[P]C + [N]=CC=CCl | 288.6 |

CCc1ncc(OC(C)=O)cn1:

| bond | radicals formed | enthalpy of homolysis (kJ/mol) |
| --- | --- | --- |
| C-H | CCc1n[c]c(OC(C)=O)cn1 + [H] | 446.2 |
| C-C | [CH2]C + CC(=O)Oc1cn[c]nc1 | 428.4 |
| C-H | [CH2]Cc1ncc(OC(C)=O)cn1 + [H] | 427.9 |
| C-O | CCc1nc[c]cn1 + CC([O])=O | 417.4 |
| C-H | [CH2]C(=O)Oc1cnc(CC)nc1 + [H] | 412.1 |
| C-C | CCc1ncc(O[C]=O)cn1 + [CH3] | 395.6 |
| C-H | C[CH]c1ncc(OC(C)=O)cn1 + [H] | 369.5 |
| C-C | [CH3] + [CH2]c1ncc(OC(C)=O)cn1 | 335.4 |
| C-O | CCc1ncc([O])cn1 + C[C]=O | 321.2 |

O=C(O)C1CSCS1:

| bond | radicals formed | enthalpy of homolysis (kJ/mol) |
| --- | --- | --- |
| C-O | O=[C]C1CSCS1 + [OH] | 453.2 |
| O-H | [O]C(=O)C1CSCS1 + [H] | 439.5 |
| C-H | O=C(O)C1[CH]SCS1 + [H] | 379.8 |
| C-H | O=C(O)C1CS[CH]S1 + [H] | 366.9 |
| C-H | O=C(O)[C]1CSCS1 + [H] | 342.3 |
| C-C | O=[C]O + [CH]1CSCS1 | 341.3 |

N#CC1OCCC(O)C1NOC(F)F:

| bond | radicals formed | enthalpy of homolysis (kJ/mol) |
| --- | --- | --- |
| C-F | N#CC1OCCC(O)C1NO[CH]F + [F] | 527.4 |
| C-C | [C]#N + OC1CCO[CH]C1NOC(F)F | 481.3 |
| O-H | N#CC1OCCC([O])C1NOC(F)F + [H] | 454.8 |
| C-H | N#CC1OCCC(O)C1NO[C](F)F + [H] | 441.6 |
| C-H | N#CC1OC[CH]C(O)C1NOC(F)F + [H] | 427.3 |
| C-H | N#CC1O[CH]CC(O)C1NOC(F)F + [H] | 412.0 |
| C-H | N#CC1OCCC(O)[C]1NOC(F)F + [H] | 408.2 |
| C-O | N#CC1OCC[CH]C1NOC(F)F + [OH] | 405.5 |
| C-H | N#CC1OCC[C](O)C1NOC(F)F + [H] | 395.6 |
| N-H | N#CC1OCCC(O)C1[N]OC(F)F + [H] | 362.1 |
| C-N | N#CC1[CH]C(O)CCO1 + [NH]OC(F)F | 326.3 |
| C-O | N#CC1OCCC(O)C1N[O] + F[CH]F | 302.0 |
| N-O | N#CC1OCCC(O)C1[NH] + [O]C(F)F | 264.3 |

CS(=O)(=O)c1csc(C#N)n1:

| bond | radicals formed | enthalpy of homolysis (kJ/mol) |
| --- | --- | --- |
| C-C | CS(=O)(=O)c1cs[c]n1 + [C]#N | 523.6 |
| C-H | CS(=O)(=O)c1[c]sc(C#N)n1 + [H] | 506.8 |
| C-H | [CH2]S(=O)(=O)c1csc(C#N)n1 + [H] | 431.4 |
| C-S | C[S](=O)=O + N#Cc1n[c]cs1 | 333.5 |
| C-S | [CH3] + N#Cc1nc([S](=O)=O)cs1 | 317.4 |

CCc1nccc(C(N)=O)n1:

| bond | radicals formed | enthalpy of homolysis (kJ/mol) |
| --- | --- | --- |
| C-H | CCc1nc[c]c(C(N)=O)n1 + [H] | 489.5 |
| N-H | CCc1nccc(C([NH])=O)n1 + [H] | 488.9 |
| C-H | CCc1n[c]cc(C(N)=O)n1 + [H] | 447.7 |
| C-N | CCc1nccc([C]=O)n1 + [NH2] | 443.3 |
| C-H | [CH2]Cc1nccc(C(N)=O)n1 + [H] | 428.0 |
| C-C | [CH2]C + NC(=O)c1ccn[c]n1 | 427.6 |
| C-C | CCc1n[c]ccn1 + N[C]=O | 410.6 |
| C-H | C[CH]c1nccc(C(N)=O)n1 + [H] | 369.7 |
| C-C | [CH3] + [CH2]c1nccc(C(N)=O)n1 | 336.6 |

CCO[SiH3]:

| bond | radicals formed | enthalpy of homolysis (kJ/mol) |
| --- | --- | --- |
| O-Si | CC[O] + [SiH3] | 469.1 |
| C-H | [CH2]CO[SiH3] + [H] | 429.6 |
| C-O | [CH2]C + [O][SiH3] | 403.0 |
| C-H | C[CH]O[SiH3] + [H] | 399.2 |
| Si-H | CCO[SiH2] + [H] | 388.0 |
| C-C | [CH3] + [CH2]O[SiH3] | 368.7 |